## Conformers, computed (gas phase, atoms numbered as in the SMILES, hydrogens last, machine-learned potential, ±0.004 eV)

### Nc1ccc([C@@H]2[C@@H]3[C@H](c4ccc(Cl)cc4)[C@H]23)cc1

conformer: shape | ΔE (eV)
- 1: H19-N1-C2-C3 -28°; C4-C5-C6-C7 106°; C7-C8-C9-C10 31° | 0.000
- 2: H19-N1-C2-C3 155°; C4-C5-C6-C7 106°; C7-C8-C9-C10 -150° | 0.018

### O=C(O)[C@@H]1[C@H]2[C@@H](Br)[C@@H]12

- 1: O1-C2-O3-H9 0°; O1-C2-C4-C5 33° | 0.000
- 2: O1-C2-O3-H9 0°; O1-C2-C4-C5 -146° | 0.042
- 3: O1-C2-O3-H9 180°; O1-C2-C4-C5 34° | 0.193
- 4: O1-C2-O3-H9 180°; O1-C2-C4-C5 -145° | 0.297